Enthalpies of isomers, calculated (gas phase, 298.15 K):

C11H12O2 (±0.02 eV):

| isomer | enthalpy above the lowest of these (eV) |
| --- | --- |
| C=CCc1ccc(C(=O)OC)cc1 | 0.000 |
| C=CCc1cccc(C(=O)OC)c1 | 0.008 |
| O=C/C=C/[C@@H](O)Cc1ccccc1 | 0.498 |
| O[C@@H](/C=C/c1ccccc1)[C@H]1CO1 | 1.504 |
| C=C(c1ccc(OC)cc1)[C@@H]1CO1 | 1.880 |
| C(=C/Oc1ccccc1)/C[C@@H]1CO1 | 1.914 |

C12H15ClO2S (±0.011 eV):

| isomer | enthalpy above the lowest of these (eV) |
| --- | --- |
| CS(=O)(=O)[C@@H]1CC[C@H](c2ccc(Cl)cc2)C1 | 0.000 |
| CS(=O)(=O)[C@@H]1CC[C@@H](c2ccc(Cl)cc2)C1 | 0.025 |

C8H14O2S (±0.009 eV):

| isomer | enthalpy above the lowest of these (eV) |
| --- | --- |
| C[C@@H]1CCC=C[C@H]1S(C)(=O)=O | 0.000 |
| C[C@@H]1CCC=C[C@@H]1S(C)(=O)=O | 0.089 |

C10H16O2 (±0.01 eV):

| isomer | enthalpy above the lowest of these (eV) |
| --- | --- |
| COC/C=C/[C@@H](C=O)C1CCC1 | 0.000 |
| COC/C=C\[C@@H](C=O)C1CCC1 | 0.050 |

C12H13N (±0.01 eV):

| isomer | enthalpy above the lowest of these (eV) |
| --- | --- |
| C=CCC(=C)/C=C/c1ccncc1 | 0.000 |
| C=CCC(=C)/C=C\c1ccncc1 | 0.217 |

C16H28N2O2S (±0.013 eV):

| isomer | enthalpy above the lowest of these (eV) |
| --- | --- |
| CS[C@@]1(C(=O)O[C@H]2CCNC2)CC[C@@H]2CCNC[C@H]2CC1 | 0.000 |
| CS[C@@]1(C(=O)O[C@@H]2CCNC2)CC[C@@H]2CCNC[C@@H]2CC1 | 0.102 |
| CS[C@@]1(C(=O)O[C@H]2CCNC2)CC[C@@H]2CCNC[C@@H]2CC1 | 0.118 |
| CS[C@@]1(C(=O)O[C@@H]2CCNC2)CC[C@@H]2CCNC[C@H]2CC1 | 0.142 |

C11H16ClNO (±0.03 eV):

| isomer | enthalpy above the lowest of these (eV) |
| --- | --- |
| CC(C)(CCN)c1ccc(O)cc1Cl | 0.000 |
| NC[C@@H](CCCO)c1ccc(Cl)cc1 | 0.037 |
| COc1ccc([C@@H](CN)CCCl)cc1 | 0.271 |
| CN(C)C[C@@H](CO)c1ccc(Cl)cc1 | 0.416 |
| C#C[C@@]1(C(N)=O)CCCCCC[C@H]1Cl | 1.065 |

C10H10N6OS (±0.012 eV):

| isomer | enthalpy above the lowest of these (eV) |
| --- | --- |
| N#Cc1n[nH]cc1/C=C(\CO)c1nnsc1CN | 0.000 |
| N#Cc1n[nH]cc1/C=C(/CO)c1nnsc1CN | 0.028 |